**Proton affinities (computed, gas phase, 298.15 K, from a machine-learned potential, ±0.5 kcal/mol)**

**C#CN1CC(CO)CC1=O**

ion formed,atom,proton affinity (kcal/mol)
C#CN1CC(CO)CC1=[OH+],O,214.5
C#CN1CC(C[OH2+])CC1=O,O,182.3

**C=CCCC(=O)N(C)C**

ion formed,atom,proton affinity (kcal/mol)
C=CCCC(=[OH+])N(C)C,O,224.3

**O=C1NCC1CCO**

ion formed,atom,proton affinity (kcal/mol)
OCCC1CNC1=[OH+],O,219.2

**CSCC(=O)CP(C)C**

ion formed,atom,proton affinity (kcal/mol)
CSCC(=O)C[PH+](C)C,P,229.3
CSCC(=[OH+])CP(C)C,O,208.6
C[SH+]CC(=O)CP(C)C,S,206.2

**COCc1ccc(F)cc1**

ion formed,atom,proton affinity (kcal/mol)
C[OH+]Cc1ccc(F)cc1,O,195.8

**CS(=O)C=CCCl**

ion formed,atom,proton affinity (kcal/mol)
CS(=[OH+])C=CCCl,O,209.2

**CC(C)c1cc(Cl)nc(O)n1**

ion formed,atom,proton affinity (kcal/mol)
CC(C)c1cc(Cl)nc(O)[nH+]1,N,218.0
CC(C)c1cc(Cl)[nH+]c(O)n1,N,214.7
CC(C)c1cc(Cl)nc([OH2+])n1,O,175.3

**COc1cscc1C**

ion formed,atom,proton affinity (kcal/mol)
C[OH+]c1cscc1C,O,185.3

**OCCC1=CC(C2CO2)C1**

ion formed,atom,proton affinity (kcal/mol)
OCCC1=CC(C2C[OH+]2)C1,O,210.3
[OH2+]CCC1=CC(C2CO2)C1,O,208.7

**Cc1ncccc1C(C)C**

ion formed,atom,proton affinity (kcal/mol)
Cc1[nH+]cccc1C(C)C,N,231.0

**C#CC1CCC(CCO)C1**

ion formed,atom,proton affinity (kcal/mol)
C#CC1CCC(CC[OH2+])C1,O,202.3